Molecules in contact (computed, isolated molecules, best geometry found, against the relaxed molecules far apart, ±0.1 kcal/mol)

pair: binding energy (kcal/mol), closest contact
C[NH3+] (methylammonium) with c1cnc[nH]1: 32.1, H···N 1.57 Å

17
C[NH3+] and c1cnc[nH]1, binding energy 32.1 kcal/mol
C -1.599 -2.173 0.196
N -1.154 -1.432 -1.014
H -2.131 -1.485 0.843
H -0.720 -2.547 0.709
H -2.246 -2.996 -0.086
H -1.946 -1.045 -1.519
H -0.663 -2.048 -1.656
H -0.480 -0.609 -0.720
C 1.051 2.408 0.911
C -0.005 1.608 0.596
N 0.434 0.541 -0.164
C 1.737 0.703 -0.300
N 2.146 1.816 0.333
H 1.119 3.318 1.476
H -1.039 1.735 0.861
H 2.404 0.053 -0.838
H 3.092 2.153 0.373